# Conformers of CCc1ccc(C(C)=O)o1, computed (isolated molecules, atoms numbered as in the SMILES, hydrogens last, ±0.1 kcal/mol)

conformer: shape, relative energy (kcal/mol)
1: C1-C2-C3-C4 0°; C5-C6-C7-C8 180°, 0.00
2: C1-C2-C3-C4 117°; C5-C6-C7-C8 -179°, 0.04
3: C1-C2-C3-C4 1°; C5-C6-C7-C8 1°, 1.02